Electron affinities of radicals (calculated, gas phase, 298.15 K, machine-learned potential, ±3 kJ/mol):

| radical | anion | electron affinity (kJ/mol) |
| --- | --- | --- |
| [NH]CC1CCCCC1[N+](=O)[O-] | [NH-]CC1CCCCC1[N+](=O)[O-] | 112.5 |
| [CH2]C(=O)NC(C=C)CC(C=C)c1ccccc1 | C=CC(CC(C=C)c1ccccc1)NC([CH2-])=O | 181.5 |
| C=CC(CC(C=C)c1ccccc1)[N]C(C)=O | C=CC(CC(C=C)c1ccccc1)[N-]C(C)=O | 285.2 |